A distorted molecule: calculated positions (Å), relaxed positions (Å), forces (kcal/mol/Å, ±0.2) and work on the way back, half of force times distance (kcal/mol); atoms in the order of the SMILES, hydrogens last

CSCC(=O)CCO

18
positions, relaxed positions, forces, work
C 2.036 -0.223 1.967 2.036 -0.223 1.967 -2.0 -1.5 0.0 0.0
S 2.380 0.300 0.279 2.380 0.300 0.279 9.8 5.3 3.9 0.0
C 1.316 -0.861 -0.615 1.316 -0.861 -0.615 87.7 -4.4 -48.7 0.0
C 0.060 -0.338 -0.608 -0.123 -0.507 -0.340 -166.1 -170.4 260.1 64.5
O -0.739 -1.075 0.544 -0.739 -1.075 0.544 77.2 70.3 -111.5 0.0
C -0.736 0.595 -1.167 -0.736 0.595 -1.167 -14.3 83.0 -76.9 0.0
C -2.079 1.051 -0.629 -2.079 1.051 -0.629 -3.5 -16.2 14.3 0.0
O -3.051 0.026 -0.684 -3.051 0.026 -0.684 0.2 7.3 -2.8 0.0
H 2.629 0.420 2.613 2.629 0.420 2.613 0.7 1.0 -0.9 0.0
H 2.340 -1.258 2.113 2.340 -1.258 2.113 0.0 0.8 -0.6 0.0
H 0.983 -0.113 2.210 0.983 -0.113 2.210 -1.9 -0.6 -1.8 0.0
H 1.521 -1.880 -0.293 1.521 -1.880 -0.293 -16.3 4.7 1.7 0.0
H 1.561 -0.742 -1.670 1.561 -0.742 -1.670 28.9 -6.6 -8.2 0.0
H -0.854 0.212 -2.186 -0.854 0.212 -2.186 -5.3 10.8 -12.5 0.0
H -0.028 1.425 -1.218 -0.028 1.425 -1.218 -6.6 20.6 -14.8 0.0
H -1.957 1.418 0.394 -1.957 1.418 0.394 1.8 -0.6 -0.4 0.0
H -2.459 1.870 -1.235 -2.459 1.870 -1.235 3.6 -1.5 -3.0 0.0
H -2.742 -0.658 -0.082 -2.742 -0.658 -0.082 6.1 -2.0 2.1 0.0

Sum of the work: 64.5 kcal/mol. Energy above the relaxed shape: 82.3 kcal/mol